## Bond dissociation enthalpy by substituent (calculated, isolated molecules, 298.15 K, ±0.5 kcal/mol)

substituent	molecule	product	bond dissociation enthalpy (kcal/mol)
H	Cc1cccc(C=O)c1	Cc1c[c]cc(C=O)c1 + [H]	112.7
isopropyl	CC(C)Cc1cccc(C=O)c1	CC(C)Cc1c[c]cc(C=O)c1 + [H]	112.9
allyl	C=CCCc1cccc(C=O)c1	C=CCCc1c[c]cc(C=O)c1 + [H]	112.9
2-oxopropyl	CC(=O)CCc1cccc(C=O)c1	CC(=O)CCc1c[c]cc(C=O)c1 + [H]	112.8
methoxymethyl	COCCc1cccc(C=O)c1	COCCc1c[c]cc(C=O)c1 + [H]	112.8
2-hydroxyethyl	O=Cc1cccc(CCCO)c1	O=Cc1c[c]cc(CCCO)c1 + [H]	112.7
aminomethyl	NCCc1cccc(C=O)c1	NCCc1c[c]cc(C=O)c1 + [H]	112.8
cyanomethyl	N#CCCc1cccc(C=O)c1	N#CCCc1c[c]cc(C=O)c1 + [H]	113.3
hydroxymethyl	O=Cc1cccc(CCO)c1	O=Cc1c[c]cc(CCO)c1 + [H]	113.0
chloromethyl	O=Cc1cccc(CCCl)c1	O=Cc1c[c]cc(CCCl)c1 + [H]	113.0
carboxymethyl	O=Cc1cccc(CCC(=O)O)c1	O=Cc1c[c]cc(CCC(=O)O)c1 + [H]	112.9
benzyl	O=Cc1cccc(CCc2ccccc2)c1	O=Cc1c[c]cc(CCc2ccccc2)c1 + [H]	112.7

substituent	molecule	product	bond dissociation enthalpy (kcal/mol)
methoxycarbonyl	COC(=O)C(C)(C)CC(C)C	COC(=O)[C](C)CC(C)C + [CH3]	78.9
methylthio	CSC(C)(C)CC(C)C	CS[C](C)CC(C)C + [CH3]	79.9
acetamido	CC(=O)NC(C)(C)CC(C)C	C[C](CC(C)C)NC(C)=O + [CH3]	82.4
hydroxy	CC(C)CC(C)(C)O	C[C](O)CC(C)C + [CH3]	84.1
formyl	CC(C)CC(C)(C)C=O	C[C](C=O)CC(C)C + [CH3]	75.1
ethynyl	C#CC(C)(C)CC(C)C	C#C[C](C)CC(C)C + [CH3]	74.5
carboxy	CC(C)CC(C)(C)C(=O)O	C[C](CC(C)C)C(=O)O + [CH3]	78.4
cyclopropyl	CC(C)CC(C)(C)C1CC1	C[C](CC(C)C)C1CC1 + [CH3]	81.5
mercapto	CC(C)CC(C)(C)S	C[C](S)CC(C)C + [CH3]	80.7
hydroxymethyl	CC(C)CC(C)(C)CO	C[C](CO)CC(C)C + [CH3]	84.4
vinyl	C=CC(C)(C)CC(C)C	C=C[C](C)CC(C)C + [CH3]	70.5
bromo	CC(C)CC(C)(C)Br	C[C](Br)CC(C)C + [CH3]	85.1
methoxy	COC(C)(C)CC(C)C	CO[C](C)CC(C)C + [CH3]	83.5
ethyl	CCC(C)(C)CC(C)C	CC[C](C)CC(C)C + [CH3]	84.0
chloro	CC(C)CC(C)(C)Cl	C[C](Cl)CC(C)C + [CH3]	85.1
carbamoyl	CC(C)CC(C)(C)C(N)=O	C[C](CC(C)C)C(N)=O + [CH3]	79.4
amino	CC(C)CC(C)(C)N	C[C](N)CC(C)C + [CH3]	80.0
aminomethyl	CC(C)CC(C)(C)CN	C[C](CN)CC(C)C + [CH3]	84.4
acetoxy	CC(=O)OC(C)(C)CC(C)C	C[C](CC(C)C)OC(C)=O + [CH3]	86.9
H	CC(C)CC(C)C	[CH3] + C[CH]CC(C)C	87.7

substituent	molecule	product	bond dissociation enthalpy (kcal/mol)
tert-butyl	CC(=O)OCC(=O)N(C)CC(C)(C)C	CC(=O)OCC(=O)N(C)[CH]C(C)(C)C + [H]	96.9
methoxy	COCN(C)C(=O)COC(C)=O	CO[CH]N(C)C(=O)COC(C)=O + [H]	95.3
benzyl	CC(=O)OCC(=O)N(C)CCc1ccccc1	CC(=O)OCC(=O)N(C)[CH]Cc1ccccc1 + [H]	95.6
isopropyl	CC(=O)OCC(=O)N(C)CC(C)C	CC(=O)OCC(=O)N(C)[CH]C(C)C + [H]	96.7
H	CC(=O)OCC(=O)N(C)C	[CH2]N(C)C(=O)COC(C)=O + [H]	92.4
acetoxy	CC(=O)OCC(=O)N(C)COC(C)=O	CC(=O)O[CH]N(C)C(=O)COC(C)=O + [H]	98.2
carboxy	CC(=O)OCC(=O)N(C)CC(=O)O	CC(=O)OCC(=O)N(C)[CH]C(=O)O + [H]	87.9
bromo	CC(=O)OCC(=O)N(C)CBr	CC(=O)OCC(=O)N(C)[CH]Br + [H]	97.5
formyl	CC(=O)OCC(=O)N(C)CC=O	CC(=O)OCC(=O)N(C)[CH]C=O + [H]	81.7
mercapto	CC(=O)OCC(=O)N(C)CS	CC(=O)OCC(=O)N(C)[CH]S + [H]	94.4
dimethylamino	CC(=O)OCC(=O)N(C)CN(C)C	CC(=O)OCC(=O)N(C)[CH]N(C)C + [H]	90.3
aminomethyl	CC(=O)OCC(=O)N(C)CCN	CC(=O)OCC(=O)N(C)[CH]CN + [H]	96.8
methoxymethyl	COCCN(C)C(=O)COC(C)=O	COC[CH]N(C)C(=O)COC(C)=O + [H]	94.3
cyano	CC(=O)OCC(=O)N(C)CC#N	CC(=O)OCC(=O)N(C)[CH]C#N + [H]	84.7
hydroxy	CC(=O)OCC(=O)N(C)CO	CC(=O)OCC(=O)N(C)[CH]O + [H]	93.2
amino	CC(=O)OCC(=O)N(C)CN	CC(=O)OCC(=O)N(C)[CH]N + [H]	93.1
acetyl	CC(=O)CN(C)C(=O)COC(C)=O	CC(=O)[CH]N(C)C(=O)COC(C)=O + [H]	86.3
methoxycarbonyl	COC(=O)CN(C)C(=O)COC(C)=O	COC(=O)[CH]N(C)C(=O)COC(C)=O + [H]	88.3
phenyl	CC(=O)OCC(=O)N(C)Cc1ccccc1	CC(=O)OCC(=O)N(C)[CH]c1ccccc1 + [H]	86.0
methyl	CCN(C)C(=O)COC(C)=O	C[CH]N(C)C(=O)COC(C)=O + [H]	93.1